Distorted molecules: calculated positions (Å) and forces (eV/Å, ±0.009); atoms in the order of the SMILES, hydrogens last

## C=Cc1ncccc1C(C)=O

Energy above the relaxed shape: 2.899 eV

{"atoms": ["C", "C", "C", "N", "C", "C", "C", "C", "C", "C", "O", "H", "H", "H", "H", "H", "H", "H", "H", "H"],
 "positions": [[2.148, 2.593, 0.191], [1.514, 1.48, 0.486], [0.522, 0.887, -0.308], [0.161, 1.296, -1.527], [-0.741, 0.935, -2.377], [-1.317, -0.285, -2.023], [-1.063, -0.896, -0.855], [-0.054, -0.543, 0.034], [0.161, -1.086, 1.367], [-0.858, -2.019, 1.96], [1.285, -1.121, 1.808], [1.905, 2.977, -0.868], [2.863, 2.945, 0.805], [1.722, 1.066, 1.524], [-0.897, 1.373, -3.253], [-2.03, -0.84, -2.664], [-1.694, -1.963, -0.591], [-0.548, -2.269, 2.878], [-1.852, -1.584, 1.889], [-1.157, -2.814, 1.301]],
 "forces": [[-2.136, -0.005, -4.725], [0.76, -0.102, 3.524], [-2.957, -6.14, -2.272], [2.758, 4.548, 1.486], [0.286, -4.966, 4.36], [-2.451, -0.26, -2.922], [-0.688, -4.766, 3.021], [-0.268, 5.564, -0.645], [0.176, -2.982, -1.227], [-2.188, 2.169, -3.275], [0.888, 0.721, 1.039], [0.783, -0.057, 1.903], [2.179, 1.528, 1.701], [-0.481, 0.139, -1.726], [-0.444, 2.156, -3.391], [0.295, 0.805, 0.167], [1.833, 3.118, -0.926], [0.719, -1.255, 3.241], [-0.188, 0.799, 0.995], [1.126, -1.012, -0.327]]}

## N=C(CC=O)OCc1cccs1

Energy above the relaxed shape: 8.081 eV

{"atoms": ["N", "C", "C", "C", "O", "O", "C", "C", "C", "C", "C", "S", "H", "H", "H", "H", "H", "H", "H", "H", "H"],
 "positions": [[0.428, 1.501, -0.865], [-0.473, 1.322, -0.071], [-2.007, 1.909, -0.099], [-2.35, 2.429, -1.56], [-1.845, 2.767, -2.317], [-0.473, 0.76, 1.188], [0.951, 0.301, 1.451], [1.106, -1.075, 1.042], [1.695, -1.438, -0.083], [1.596, -2.999, -0.333], [1.019, -3.382, 0.668], [0.566, -2.427, 2.045], [0.13, 1.959, -1.724], [-2.587, 0.899, 0.04], [-2.225, 2.447, 0.661], [-3.61, 2.752, -1.438], [1.025, 0.328, 2.42], [1.899, 0.898, 1.009], [1.983, -0.823, -0.973], [2.019, -3.378, -1.224], [0.914, -4.585, 0.781]],
 "forces": [[2.708, -0.281, -2.076], [-6.503, 1.895, 3.43], [3.365, -8.025, -7.138], [-24.996, -11.025, 34.224], [22.494, 12.843, -32.089], [4.039, 0.042, -1.485], [0.66, 1.136, -4.004], [0.066, 0.036, 0.64], [0.388, -2.743, -3.916], [4.083, 8.633, -5.295], [-4.299, -9.91, 7.824], [0.359, 0.486, -1.818], [0.048, -0.014, 0.443], [0.591, 1.94, -0.377], [-1.345, 4.206, 4.626], [1.377, -1.035, -0.44], [0.256, 0.667, 5.456], [-2.953, -0.704, 0.615], [-0.151, -0.068, 1.491], [0.018, -0.893, -0.344], [-0.207, 2.818, 0.231]]}

## COC(CCC(=O)O)(OC)B(O)O

Energy above the relaxed shape: 4.198 eV

{"atoms": ["C", "O", "C", "C", "C", "C", "O", "O", "O", "C", "B", "O", "O", "H", "H", "H", "H", "H", "H", "H", "H", "H", "H", "H", "H", "H"],
 "positions": [[0.87, -1.891, 1.132], [0.492, -0.483, 0.803], [0.349, -0.163, -0.478], [-0.189, 1.342, -0.431], [-1.543, 1.57, -0.088], [-1.791, 1.112, 1.412], [-2.381, -0.08, 1.707], [-1.214, 1.86, 2.389], [1.356, -0.336, -1.31], [2.567, 0.411, -0.712], [-0.823, -1.156, -1.142], [-0.566, -1.741, -2.409], [-1.921, -1.589, -0.663], [1.786, -2.208, 0.579], [0.005, -2.467, 0.684], [1.007, -1.97, 2.255], [0.034, 1.586, -1.56], [0.632, 1.812, -0.002], [-1.824, 2.597, -0.088], [-2.362, 1.126, -0.525], [-1.275, 1.378, 3.129], [2.708, 0.433, 0.326], [2.52, 1.403, -1.325], [3.422, 0.02, -1.255], [0.527, -1.569, -2.674], [-2.121, -1.167, 0.199]],
 "forces": [[-0.984, 0.659, -1.046], [2.327, -1.697, 4.254], [-6.981, -0.03, -1.496], [3.663, -2.773, -5.798], [-1.967, 1.132, 5.296], [-1.424, -5.298, 1.093], [2.932, 6.477, -1.403], [-0.561, 1.861, -5.804], [5.328, 0.942, 0.961], [-0.441, 1.158, -5.932], [3.886, -0.004, -3.807], [4.938, 1.318, -0.227], [-3.31, -0.173, 2.822], [-0.535, 0.463, 0.557], [1.007, -0.003, 1.107], [-0.423, 0.144, -1.594], [-0.963, -0.002, 1.718], [0.573, 1.648, 1.766], [0.17, 1.186, -0.026], [-1.021, -1.64, -1.951], [-0.433, -2.822, 4.559], [-0.456, 0.018, 1.254], [-0.145, -0.996, 2.08], [0.094, -0.803, 0.506], [-4.953, -0.512, 1.276], [-0.32, -0.253, -0.165]]}

## N#C[C@H](O)Cc1ccc(C(F)(F)F)cc1

Energy above the relaxed shape: 5.497 eV

{"atoms": ["N", "C", "C", "O", "C", "C", "C", "C", "C", "C", "F", "F", "F", "C", "C", "H", "H", "H", "H", "H", "H", "H", "H"],
 "positions": [[2.171, -2.841, 0.918], [1.732, -2.743, -0.053], [0.994, -2.337, -1.442], [1.736, -1.252, -2.066], [-0.301, -1.837, -1.208], [-0.35, -0.609, -0.488], [-0.566, -0.556, 0.945], [-0.54, 0.672, 1.656], [-0.573, 1.746, 0.982], [-0.548, 3.033, 1.61], [-1.104, 3.111, 2.901], [-1.19, 4.126, 0.963], [0.678, 3.6, 2.043], [-0.484, 1.811, -0.288], [-0.588, 0.564, -1.17], [1.107, -3.345, -2.141], [1.862, -0.635, -1.587], [-0.827, -1.68, -2.133], [-0.846, -2.69, -0.692], [-0.449, -1.465, 1.522], [-0.635, 0.671, 2.766], [-0.589, 2.688, -0.827], [-0.551, 0.617, -2.168]],
 "forces": [[5.517, -1.484, 12.034], [-6.84, 2.384, -14.313], [6.047, -2.106, -0.634], [-2.325, -14.378, -10.204], [-3.992, -3.279, 0.539], [-2.532, 2.169, 2.986], [2.029, 0.48, 0.041], [-0.948, -8.15, 4.25], [0.532, 5.92, 0.954], [-0.106, 7.058, 5.559], [-0.907, -1.539, -1.741], [1.268, -2.769, 0.304], [-0.446, -1.455, -2.498], [-1.257, -3.938, -9.172], [1.937, 2.832, 6.386], [-0.473, 2.936, 1.667], [2.361, 12.389, 10.236], [0.019, -0.206, -0.664], [0.157, 1.131, -0.317], [-0.28, -0.048, -0.119], [0.184, -0.09, -1.086], [0.075, 1.748, -0.656], [-0.022, 0.396, -3.554]]}

## C=C(/C=C\B(O)O)CF

Energy above the relaxed shape: 1.083 eV

{"atoms": ["C", "C", "C", "C", "B", "O", "O", "C", "F", "H", "H", "H", "H", "H", "H", "H", "H"],
 "positions": [[0.733, 1.791, 1.877], [0.355, 0.948, 0.905], [1.036, -0.336, 0.74], [0.789, -1.302, -0.163], [-0.283, -1.411, -1.301], [-0.236, -0.587, -2.384], [-1.206, -2.418, -1.313], [-0.655, 1.158, -0.089], [-1.759, 0.388, -0.012], [1.553, 1.549, 2.538], [0.235, 2.739, 2.024], [1.824, -0.505, 1.468], [1.426, -2.18, -0.065], [-0.937, -0.8, -3.006], [-1.216, -2.925, -0.502], [-0.389, 1.41, -1.055], [-1.184, 2.293, 0.278]],
 "forces": [[-0.341, 0.162, -0.234], [1.629, -1.912, 0.393], [0.627, -0.195, 0.599], [-0.009, 0.026, 0.008], [0.019, -0.136, -0.086], [-0.021, -0.039, -0.04], [0.003, 0.013, -0.006], [-3.953, 7.11, 2.769], [-0.37, -1.824, -0.273], [-0.012, -0.072, -0.053], [-0.029, 0.011, -0.046], [0.051, -0.12, -0.007], [-0.025, 0.022, -0.009], [0.006, -0.016, -0.012], [-0.003, -0.009, 0.009], [0.854, -0.517, -1.968], [1.574, -2.507, -1.042]]}

## O=C(/C=C(/O)Cc1ccccc1)CCF

Energy above the relaxed shape: 2.054 eV

{"atoms": ["O", "C", "C", "C", "O", "C", "C", "C", "C", "C", "C", "C", "C", "C", "F", "H", "H", "H", "H", "H", "H", "H", "H", "H", "H", "H", "H", "H"],
 "positions": [[1.405, 0.159, -2.165], [2.004, -0.554, -1.371], [1.406, -1.221, -0.216], [0.13, -1.087, 0.197], [-0.251, -1.805, 1.275], [-1.079, -0.464, -0.259], [-1.845, 0.394, 0.571], [-3.089, -0.161, 0.869], [-3.905, 0.406, 1.847], [-3.482, 1.535, 2.534], [-2.242, 2.097, 2.242], [-1.429, 1.528, 1.271], [3.488, -0.805, -1.549], [4.036, -0.106, -2.768], [5.394, -0.39, -2.873], [2.045, -1.873, 0.364], [-1.125, -1.509, 1.557], [-0.452, 0.498, -1.08], [-1.515, -0.891, -1.11], [-3.428, -1.034, 0.324], [-4.869, -0.034, 2.064], [-4.113, 1.977, 3.291], [-1.909, 2.978, 2.773], [-0.465, 1.965, 1.046], [3.658, -1.881, -1.623], [4.013, -0.47, -0.652], [3.923, 0.973, -2.695], [3.55, -0.451, -3.677]],
 "forces": [[-0.074, -0.001, 0.049], [0.015, -0.01, -0.036], [-0.216, 0.304, -0.332], [-0.263, -1.682, 1.504], [0.888, -0.952, 1.392], [4.893, 6.151, -6.295], [-2.098, -0.577, 2.162], [-0.766, 0.54, 0.614], [-0.193, 0.012, -0.146], [-0.038, 0.002, 0.063], [-0.049, -0.037, -0.123], [0.348, -0.004, -0.212], [0.001, 0.032, 0.038], [0.009, -0.002, -0.012], [-0.017, 0.006, 0.005], [-0.079, 0.033, 0.065], [0.132, -0.128, 0.04], [-1.486, -2.359, 1.78], [-1.118, -1.262, -0.64], [0.057, -0.018, 0.075], [-0.004, 0.019, 0.025], [0.013, -0.007, 0.011], [0.008, -0.009, -0.031], [0.033, -0.039, 0.019], [-0.004, -0.005, -0.004], [0.003, -0.006, -0.009], [0.001, -0.01, 0.0], [0.003, 0.006, -0.001]]}

## CC#CC(=O)/C=C/CO

Energy above the relaxed shape: 3.407 eV

{"atoms": ["C", "C", "C", "C", "O", "C", "C", "C", "O", "H", "H", "H", "H", "H", "H", "H", "H"],
 "positions": [[0.433, 2.212, -2.899], [0.602, 1.727, -1.658], [1.012, 1.29, -0.624], [1.223, 0.791, 0.866], [2.152, 1.463, 1.447], [0.607, -0.364, 1.374], [-0.57, -0.975, 0.73], [-1.391, -2.004, 1.192], [-1.048, -2.543, 2.633], [1.289, 2.063, -3.57], [0.475, 3.436, -3.128], [-0.504, 1.97, -3.278], [0.725, -0.734, 2.319], [-0.674, -0.599, -0.349], [-2.509, -1.851, 1.474], [-1.614, -2.822, 0.578], [-0.011, -2.91, 2.487]],
 "forces": [[0.995, 5.589, -4.853], [1.067, -0.433, 2.668], [-0.382, -2.144, 4.656], [4.567, 4.264, -2.385], [-3.137, -2.372, -0.919], [-5.953, -2.611, -2.846], [5.167, 4.675, -1.693], [-3.513, -2.219, 5.61], [4.386, -0.653, -3.356], [-0.437, -1.074, -0.003], [-0.397, -2.547, 1.628], [-1.367, -0.766, -1.289], [1.03, -0.292, 2.447], [-0.363, -0.602, 1.602], [1.643, 1.227, -0.698], [0.85, -1.379, -1.358], [-4.156, 1.337, 0.79]]}

## C#CC/C=C\C=C\C1CC1

Energy above the relaxed shape: 0.954 eV

{"atoms": ["C", "C", "C", "C", "C", "C", "C", "C", "C", "C", "H", "H", "H", "H", "H", "H", "H", "H", "H", "H", "H", "H"],
 "positions": [[-1.201, -4.279, 2.324], [-0.581, -3.245, 2.356], [0.001, -1.979, 2.558], [-0.787, -0.797, 2.323], [-0.798, 0.143, 1.366], [0.066, 0.214, 0.201], [-0.03, 1.194, -0.711], [0.808, 1.305, -1.91], [0.195, 1.837, -3.185], [1.172, 2.678, -2.425], [-1.742, -5.19, 2.293], [0.713, -1.931, 3.328], [0.872, -1.953, 1.586], [-1.513, -0.728, 3.123], [-1.531, 0.938, 1.452], [0.812, -0.558, 0.054], [-0.779, 1.97, -0.571], [1.559, 0.535, -2.026], [0.517, 1.393, -4.114], [-0.848, 2.115, -3.147], [0.789, 3.523, -1.874], [2.161, 2.81, -2.837]],
 "forces": [[0.001, -0.1, -0.081], [-1.375, -1.215, 0.702], [4.942, 0.121, -5.507], [-1.873, 1.013, 1.131], [0.293, -0.221, -0.136], [0.012, -0.034, 0.013], [-0.008, 0.004, 0.006], [0.007, 0.007, -0.008], [0.038, -0.005, -0.009], [0.001, 0.001, -0.004], [0.054, -0.045, -0.091], [0.36, 0.073, 1.603], [-1.978, -0.113, 2.355], [-0.441, 0.578, -0.068], [0.024, -0.064, 0.053], [-0.005, -0.012, 0.022], [-0.005, 0.009, -0.006], [-0.008, 0.001, 0.001], [-0.011, 0.006, 0.015], [-0.018, 0.002, 0.002], [0.004, -0.003, -0.001], [-0.012, -0.003, 0.007]]}